# Effects of one substituent (calculated, isolated molecules, 298.15 K, ±2 kJ/mol)

## Bond dissociation enthalpy

| substituent | molecule | product | bond dissociation enthalpy (kJ/mol) |
| --- | --- | --- | --- |
| phenyl | CC(CC(=O)O)Cc1ccccc1 | CC([CH]c1ccccc1)CC(=O)O + [H] | 373.9 |
| ethynyl | C#CCC(C)CC(=O)O | C#C[CH]C(C)CC(=O)O + [H] | 376.8 |
| acetamido | CC(=O)NCC(C)CC(=O)O | CC(=O)N[CH]C(C)CC(=O)O + [H] | 385.1 |
| hydroxy | CC(CO)CC(=O)O | CC([CH]O)CC(=O)O + [H] | 390.7 |
| carboxy | CC(CC(=O)O)CC(=O)O | CC([CH]C(=O)O)CC(=O)O + [H] | 397.7 |
| carbamoyl | CC(CC(N)=O)CC(=O)O | CC([CH]C(N)=O)CC(=O)O + [H] | 401.0 |
| hydroxymethyl | CC(CCO)CC(=O)O | CC([CH]CO)CC(=O)O + [H] | 408.0 |
| chloro | CC(CCl)CC(=O)O | CC([CH]Cl)CC(=O)O + [H] | 411.7 |
| benzyl | CC(CCc1ccccc1)CC(=O)O | CC([CH]Cc1ccccc1)CC(=O)O + [H] | 414.3 |
| aminomethyl | CC(CCN)CC(=O)O | CC([CH]CN)CC(=O)O + [H] | 415.4 |
| trifluoromethyl | CC(CC(=O)O)CC(F)(F)F | CC([CH]C(F)(F)F)CC(=O)O + [H] | 426.7 |
| H | CC(C)CC(=O)O | [CH2]C(C)CC(=O)O + [H] | 427.0 |

## Proton affinity

| substituent | molecule | product | proton affinity (kJ/mol) |
| --- | --- | --- | --- |
| cyano | CC(=O)CC(N)(O)CC#N | CC(=O)CC([NH3+])(O)CC#N | 898.7 |
| fluoro | CC(=O)CC(N)(O)CF | CC(=O)CC([NH3+])(O)CF | 923.3 |
| H | CC(=O)CC(C)(N)O | CC(=O)CC(C)([NH3+])O | 933.1 |
| chloromethyl | CC(=O)CC(N)(O)CCCl | CC(=O)CC([NH3+])(O)CCCl | 939.1 |
| ethynyl | C#CCC(N)(O)CC(C)=O | C#CCC([NH3+])(O)CC(C)=O | 942.8 |
| dimethylamino | CC(=O)CC(N)(O)CN(C)C | CC(=O)CC([NH3+])(O)CN(C)C | 963.2 |
| methoxymethyl | COCCC(N)(O)CC(C)=O | COCCC([NH3+])(O)CC(C)=O | 974.4 |

| substituent | molecule | product | proton affinity (kJ/mol) |
| --- | --- | --- | --- |
| cyano | CC(=O)c1ccnc(C#N)n1 | CC(=O)c1ccnc(C#N)[nH+]1 | 837.0 |
| nitro | CC(=O)c1ccnc([N+](=O)[O-])n1 | CC(=O)c1ccnc([N+](=O)[O-])[nH+]1 | 839.2 |
| trifluoromethyl | CC(=O)c1ccnc(C(F)(F)F)n1 | CC(=O)c1ccnc(C(F)(F)F)[nH+]1 | 854.7 |
| formyl | CC(=O)c1ccnc(C=O)n1 | CC(=O)c1ccnc(C=O)[nH+]1 | 885.7 |
| methyl | CC(=O)c1ccnc(C)n1 | CC(=O)c1ccnc(C)[nH+]1 | 913.2 |
| methylthio | CSc1nccc(C(C)=O)n1 | CSc1nccc(C(C)=O)[nH+]1 | 916.0 |
| hydroxymethyl | CC(=O)c1ccnc(CO)n1 | CC(=O)c1ccnc(CO)[nH+]1 | 918.9 |
| isopropyl | CC(=O)c1ccnc(C(C)C)n1 | CC(=O)c1ccnc(C(C)C)[nH+]1 | 922.8 |
| amino | CC(=O)c1ccnc(N)n1 | CC(=O)c1ccnc(N)[nH+]1 | 923.6 |
| benzyl | CC(=O)c1ccnc(Cc2ccccc2)n1 | CC(=O)c1ccnc(Cc2ccccc2)[nH+]1 | 935.0 |
| aminomethyl | CC(=O)c1ccnc(CN)n1 | CC(=O)c1ccnc(CN)[nH+]1 | 942.8 |
| dimethylamino | CC(=O)c1ccnc(N(C)C)n1 | CC(=O)c1ccnc(N(C)C)[nH+]1 | 954.6 |